Effects of one substituent (calculated, gas phase, 298.15 K, ±0.5 kcal/mol)

**Addition of methanol to the carbonyl group with CO**

| substituent | molecule | product | reaction enthalpy (kcal/mol) |
| --- | --- | --- | --- |
| nitro | O=C(CC1CC1)C[N+](=O)[O-] | COC(O)(CC1CC1)C[N+](=O)[O-] | -13.9 |
| methylsulfonyl | CS(=O)(=O)CC(=O)CC1CC1 | COC(O)(CC1CC1)CS(C)(=O)=O | -12.7 |
| carboxy | O=C(O)CC(=O)CC1CC1 | COC(O)(CC(=O)O)CC1CC1 | -12.7 |
| amino | NCC(=O)CC1CC1 | COC(O)(CN)CC1CC1 | -12.3 |
| mercapto | O=C(CS)CC1CC1 | COC(O)(CS)CC1CC1 | -12.3 |
| chloro | O=C(CCl)CC1CC1 | COC(O)(CCl)CC1CC1 | -11.5 |
| cyano | N#CCC(=O)CC1CC1 | COC(O)(CC#N)CC1CC1 | -11.4 |
| fluoro | O=C(CF)CC1CC1 | COC(O)(CF)CC1CC1 | -11.1 |
| bromo | O=C(CBr)CC1CC1 | COC(O)(CBr)CC1CC1 | -10.8 |
| methoxycarbonyl | COC(=O)CC(=O)CC1CC1 | COC(=O)CC(O)(CC1CC1)OC | -10.7 |
| vinyl | C=CCC(=O)CC1CC1 | C=CCC(O)(CC1CC1)OC | -10.5 |
| carbamoyl | NC(=O)CC(=O)CC1CC1 | COC(O)(CC(N)=O)CC1CC1 | -10.5 |
| ethynyl | C#CCC(=O)CC1CC1 | C#CCC(O)(CC1CC1)OC | -10.5 |
| cyclopropyl | O=C(CC1CC1)CC1CC1 | COC(O)(CC1CC1)CC1CC1 | -10.5 |
| acetoxy | CC(=O)OCC(=O)CC1CC1 | COC(O)(COC(C)=O)CC1CC1 | -10.4 |
| methoxy | COCC(=O)CC1CC1 | COCC(O)(CC1CC1)OC | -10.4 |
| 2-thienyl | O=C(Cc1cccs1)CC1CC1 | COC(O)(Cc1cccs1)CC1CC1 | -10.2 |
| propynyl | CC#CCC(=O)CC1CC1 | CC#CCC(O)(CC1CC1)OC | -10.2 |
| acetamido | CC(=O)NCC(=O)CC1CC1 | COC(O)(CNC(C)=O)CC1CC1 | -10.2 |
| trifluoromethyl | O=C(CC1CC1)CC(F)(F)F | COC(O)(CC1CC1)CC(F)(F)F | -10.1 |
| aminomethyl | NCCC(=O)CC1CC1 | COC(O)(CCN)CC1CC1 | -10.1 |
| dimethylamino | CN(C)CC(=O)CC1CC1 | COC(O)(CC1CC1)CN(C)C | -10.1 |
| H | CC(=O)CC1CC1 | COC(C)(O)CC1CC1 | -10.0 |
| phenyl | O=C(Cc1ccccc1)CC1CC1 | COC(O)(Cc1ccccc1)CC1CC1 | -9.9 |
| methyl | CCC(=O)CC1CC1 | CCC(O)(CC1CC1)OC | -9.4 |
| ethyl | CCCC(=O)CC1CC1 | CCCC(O)(CC1CC1)OC | -9.4 |
| methylthio | CSCC(=O)CC1CC1 | COC(O)(CSC)CC1CC1 | -9.3 |
| hydroxy | O=C(CO)CC1CC1 | COC(O)(CO)CC1CC1 | -8.9 |
| benzyl | O=C(CCc1ccccc1)CC1CC1 | COC(O)(CCc1ccccc1)CC1CC1 | -8.0 |
| hydroxymethyl | O=C(CCO)CC1CC1 | COC(O)(CCO)CC1CC1 | -7.8 |
| isopropyl | CC(C)CC(=O)CC1CC1 | COC(O)(CC(C)C)CC1CC1 | -7.7 |
| tert-butyl | CC(C)(C)CC(=O)CC1CC1 | COC(O)(CC1CC1)CC(C)(C)C | -5.6 |

**Bond dissociation enthalpy**

| substituent | molecule | product | bond dissociation enthalpy (kcal/mol) |
| --- | --- | --- | --- |
| cyano | CCC(Cl)CC#N | CC[CH]CC#N + [Cl] | 85.2 |
| fluoro | CCC(Cl)CF | CC[CH]CF + [Cl] | 85.3 |
| H | CCC(C)Cl | C[CH]CC + [Cl] | 85.7 |
| methyl | CCC(Cl)CC | CC[CH]CC + [Cl] | 86.1 |
| ethynyl | C#CCC(Cl)CC | C#CC[CH]CC + [Cl] | 86.2 |
| phenyl | CCC(Cl)Cc1ccccc1 | CC[CH]Cc1ccccc1 + [Cl] | 86.3 |
| methoxymethyl | CCC(Cl)CCOC | CC[CH]CCOC + [Cl] | 86.8 |

**Exchange of bromine for chlorine with Cl**

| substituent | molecule | product | reaction enthalpy (kcal/mol) |
| --- | --- | --- | --- |
| mercapto | O=C(O)C(Br)CS | O=C(O)C(Cl)CS + Br | 1.8 |
| aminomethyl | NCCC(Br)C(=O)O | NCCC(Cl)C(=O)O + Br | 2.3 |
| H | CC(Br)C(=O)O | CC(Cl)C(=O)O + Br | 2.5 |
| silyl | O=C(O)C(Br)C[SiH3] | O=C(O)C(Cl)C[SiH3] + Br | 2.5 |
| phenyl | O=C(O)C(Br)Cc1ccccc1 | O=C(O)C(Cl)Cc1ccccc1 + Br | 2.6 |
| 4-fluorophenyl | O=C(O)C(Br)Cc1ccc(F)cc1 | O=C(O)C(Cl)Cc1ccc(F)cc1 + Br | 2.6 |